Calculated geometry (gas phase, Å, at the energy minimum):

28
C8H16N2OSi
C 0.28 0.07 0.22
H -0.26 -0.76 -3.90
H -0.16 -1.97 -0.51
H -1.43 1.69 -3.33
C 1.47 1.69 2.46
C -0.50 -0.57 3.09
H 0.33 2.16 -0.12
H -1.31 -1.83 -2.97
H -3.02 -0.00 -2.87
N -0.34 1.09 -1.70
H 1.98 -2.23 1.73
H 2.27 2.04 1.81
H 2.67 -1.34 3.09
H -1.33 0.14 3.06
H 1.84 1.70 3.48
H 3.13 -0.93 1.43
H 0.65 2.42 2.41
Si 0.89 -0.02 1.98
C -0.13 -0.90 -0.68
O -1.92 1.30 -4.05
N 0.12 1.24 -0.45
H -2.66 -0.52 -4.52
H -0.89 -1.54 2.77
C -1.04 -0.79 -3.13
C 2.30 -1.24 2.07
H -0.17 -0.66 4.13
C -2.25 -0.02 -3.65
C -0.51 -0.23 -1.85
SMILES: C[Si](C)(C)c1cc(CCO)n[nH]1